## Computed electron affinities of radicals (gas phase, 298.15 K, from a machine-learned potential, ±0.5 kcal/mol)

| radical | anion | electron affinity (kcal/mol) |
| --- | --- | --- |
| N#Cc1csc(C([O])=O)n1 | N#Cc1csc(C(=O)[O-])n1 | 102.8 |